## Conformers (calculated, gas phase, atoms numbered as in the SMILES, hydrogens last, ±0.4 kJ/mol)

### COCC[C@@](O)(C#N)[Si](C)(C)C

| conformer | shape | ΔE (kJ/mol) |
| --- | --- | --- |
| 1 | C1-O2-C3-C4 -175°; O2-C3-C4-C5 57°; C3-C4-C5-O6 -70°; C4-C5-O6-H20 45°; C4-C5-Si9-C10 176°; hydrogen bond O6-H···O2 1.91 Å | 0.00 |
| 2 | C1-O2-C3-C4 79°; O2-C3-C4-C5 59°; C3-C4-C5-O6 -63°; C4-C5-O6-H20 45°; C4-C5-Si9-C10 178°; hydrogen bond O6-H···O2 1.93 Å | 7.64 |
| 3 | C1-O2-C3-C4 -81°; O2-C3-C4-C5 -44°; C3-C4-C5-O6 -35°; C4-C5-O6-H20 66°; C4-C5-Si9-C10 -56°; hydrogen bond O6-H···O2 2.15 Å | 12.95 |
| 4 | C1-O2-C3-C4 -178°; O2-C3-C4-C5 -55°; C3-C4-C5-O6 70°; C4-C5-O6-H20 -44°; C4-C5-Si9-C10 -46°; hydrogen bond O6-H···O2 1.92 Å | 14.05 |
| 5 | C1-O2-C3-C4 -175°; O2-C3-C4-C5 -45°; C3-C4-C5-O6 -35°; C4-C5-O6-H20 66°; C4-C5-Si9-C10 -176°; hydrogen bond O6-H···O2 2.14 Å | 15.33 |

### COCC[C@@](O)(C#N)c1ccc(C)cc1

| conformer | shape | ΔE (kJ/mol) |
| --- | --- | --- |
| 1 | C1-O2-C3-C4 174°; O2-C3-C4-C5 -60°; C3-C4-C5-O6 70°; C4-C5-O6-H23 -38°; C4-C5-C9-C10 111°; hydrogen bond O6-H···O2 1.88 Å | 0.00 |
| 2 | C1-O2-C3-C4 79°; O2-C3-C4-C5 60°; C3-C4-C5-O6 -61°; C4-C5-O6-H23 41°; C4-C5-C9-C10 101°; hydrogen bond O6-H···O2 1.88 Å | 0.90 |
| 3 | C1-O2-C3-C4 78°; O2-C3-C4-C5 60°; C3-C4-C5-O6 -61°; C4-C5-O6-H23 42°; C4-C5-C9-C10 98°; hydrogen bond O6-H···O2 1.89 Å | 0.97 |
| 4 | C1-O2-C3-C4 -79°; O2-C3-C4-C5 -62°; C3-C4-C5-O6 62°; C4-C5-O6-H23 -38°; C4-C5-C9-C10 111°; hydrogen bond O6-H···O2 1.86 Å | 6.75 |
| 5 | C1-O2-C3-C4 -179°; O2-C3-C4-C5 -176°; C3-C4-C5-O6 -57°; C4-C5-O6-H23 -174°; C4-C5-C9-C10 79° | 8.62 |

### COCC[C@@](O)(C#N)c1ccc(F)cc1

| conformer | shape | ΔE (kJ/mol) |
| --- | --- | --- |
| 1 | C1-O2-C3-C4 -175°; O2-C3-C4-C5 57°; C3-C4-C5-O6 -67°; C4-C5-O6-H23 41°; C4-C5-C9-C10 98°; hydrogen bond O6-H···O2 1.86 Å | 0.00 |
| 2 | C1-O2-C3-C4 175°; O2-C3-C4-C5 -60°; C3-C4-C5-O6 69°; C4-C5-O6-H23 -37°; C4-C5-C9-C10 -68°; hydrogen bond O6-H···O2 1.87 Å | 7.41 |
| 3 | C1-O2-C3-C4 80°; O2-C3-C4-C5 60°; C3-C4-C5-O6 -61°; C4-C5-O6-H23 41°; C4-C5-C9-C10 102°; hydrogen bond O6-H···O2 1.88 Å | 7.70 |

### COCC[C@@](O)(C#N)c1ccncc1

| conformer | shape | ΔE (kJ/mol) |
| --- | --- | --- |
| 1 | C1-O2-C3-C4 -177°; O2-C3-C4-C5 57°; C3-C4-C5-O6 -67°; C4-C5-O6-H22 41°; C4-C5-C9-C10 -81°; hydrogen bond O6-H···O2 1.86 Å | 0.00 |
| 2 | C1-O2-C3-C4 175°; O2-C3-C4-C5 -59°; C3-C4-C5-O6 69°; C4-C5-O6-H22 -37°; C4-C5-C9-C10 111°; hydrogen bond O6-H···O2 1.86 Å | 7.20 |
| 3 | C1-O2-C3-C4 80°; O2-C3-C4-C5 60°; C3-C4-C5-O6 -61°; C4-C5-O6-H22 40°; C4-C5-C9-C10 101°; hydrogen bond O6-H···O2 1.88 Å | 7.70 |
| 4 | C1-O2-C3-C4 -81°; O2-C3-C4-C5 -62°; C3-C4-C5-O6 62°; C4-C5-O6-H22 -36°; C4-C5-C9-C10 112°; hydrogen bond O6-H···O2 1.85 Å | 14.20 |
| 5 | C1-O2-C3-C4 180°; O2-C3-C4-C5 -63°; C3-C4-C5-O6 -166°; C4-C5-O6-H22 -171°; C4-C5-C9-C10 -112° | 18.30 |